Distorted molecules, computed positions (Å) and forces (kJ/mol/Å, ±0.9). Atoms in the order of the SMILES, hydrogens last

# C=C(CO/C=C\CF)N(C)C

Energy above the relaxed shape: 71.5 kJ/mol

Positions:
C1 0.991 1.489 1.743
C2 -0.056 1.151 0.966
C3 -0.136 1.725 -0.422
O4 0.096 0.756 -1.450
C5 1.348 0.234 -1.462
C6 1.629 -0.919 -2.071
C7 0.600 -1.769 -2.721
F8 0.392 -3.189 -1.849
N9 -1.116 0.353 1.376
C10 -0.977 -0.262 2.677
C11 -1.757 -0.515 0.398
H12 1.717 2.195 1.371
H13 1.135 1.110 2.742
H14 0.593 2.531 -0.513
H15 -1.127 2.121 -0.629
H16 2.110 0.821 -0.964
H17 2.657 -1.250 -2.076
H18 0.894 -2.063 -3.727
H19 -0.363 -1.264 -2.755
H20 -1.896 -0.792 2.913
H21 -0.815 0.503 3.435
H22 -0.141 -0.972 2.715
H23 -2.680 -0.892 0.833
H24 -1.127 -1.368 0.118
H25 -2.005 0.034 -0.503

Forces:
C1 5.1 1.3 2.0
C2 -6.5 -5.5 0.2
C3 -1.7 4.3 7.9
O4 21.1 -14.4 -4.2
C5 -31.7 18.1 11.2
C6 -25.7 -87.9 -1.2
C7 9.4 -135.0 130.0
F8 44.5 328.3 -203.2
N9 3.7 4.6 -3.0
C10 -0.5 1.3 2.8
C11 -0.3 -6.0 -0.4
H12 -0.1 0.4 0.1
H13 -0.7 0.1 -2.3
H14 0.5 0.8 -0.7
H15 -1.0 0.6 -0.8
H16 1.0 0.9 -4.6
H17 -0.7 0.8 -2.5
H18 -5.2 -63.1 35.7
H19 -10.7 -51.2 35.3
H20 0.7 -0.3 -0.3
H21 -0.5 -0.4 -0.5
H22 0.4 -0.4 -0.3
H23 1.2 1.1 -1.1
H24 -1.0 1.0 -0.2
H25 -1.1 0.7 0.0

# N#CCOC(=O)CCF

Energy above the relaxed shape: 19.2 kJ/mol

Positions:
N1 2.316 0.385 -3.097
C2 2.060 0.787 -2.055
C3 1.769 1.297 -0.728
O4 1.185 0.299 0.128
C5 -0.077 0.095 -0.095
O6 -0.738 0.661 -0.923
C7 -0.568 -1.042 0.796
C8 -2.051 -0.903 1.140
F9 -2.169 0.218 2.008
H10 1.104 2.182 -0.818
H11 2.679 1.621 -0.195
H12 -0.007 -1.135 1.695
H13 -0.486 -1.990 0.196
H14 -2.628 -0.650 0.236
H15 -2.428 -1.762 1.682

Forces:
N1 22.9 -37.0 -98.3
C2 -8.6 17.5 80.3
C3 3.5 105.4 88.5
O4 212.9 90.7 -19.6
C5 -220.2 -131.2 25.1
O6 0.6 11.5 -0.2
C7 -143.5 -65.3 -119.9
C8 55.4 142.8 -10.4
F9 -3.1 -68.7 -42.5
H10 26.3 -66.4 6.5
H11 -29.3 -29.7 -46.2
H12 60.0 -4.4 50.9
H13 20.2 76.9 49.3
H14 11.5 -32.5 45.7
H15 -8.7 -9.9 -9.3

# C#CCc1cccc(/C=C\C(C)(C)C)c1

Energy above the relaxed shape: 47.6 kJ/mol

Positions:
C1 -2.991 -2.209 1.188
C2 -2.637 -2.330 0.044
C3 -2.199 -2.503 -1.348
C4 -1.069 -1.578 -1.741
C5 -0.192 -1.929 -2.797
C6 0.809 -1.055 -3.189
C7 0.936 0.182 -2.575
C8 0.098 0.549 -1.549
C9 0.251 1.898 -0.892
C10 0.529 2.185 0.404
C11 0.873 1.273 1.550
C12 -0.322 0.954 2.359
C13 1.534 -0.107 1.141
C14 1.926 2.051 2.378
C15 -0.946 -0.338 -1.172
H16 -3.300 -2.030 2.182
H17 -3.021 -2.345 -2.013
H18 -1.854 -3.536 -1.498
H19 -0.275 -2.930 -3.260
H20 1.466 -1.362 -3.957
H21 1.756 0.856 -2.914
H22 0.073 2.724 -1.534
H23 0.521 3.251 0.633
H24 -0.845 1.902 2.667
H25 -1.086 0.400 1.815
H26 -0.112 0.401 3.272
H27 2.387 0.102 0.447
H28 1.887 -0.558 2.033
H29 0.873 -0.718 0.640
H30 1.451 2.989 2.776
H31 2.188 1.430 3.284
H32 2.771 2.269 1.824
H33 -1.576 -0.010 -0.378

Forces:
C1 4.0 15.1 -11.9
C2 4.6 -18.0 -38.4
C3 80.9 -40.5 56.7
C4 8.1 -32.4 -95.5
C5 -35.2 -63.5 48.9
C6 -81.8 -29.6 41.9
C7 130.1 63.9 -71.2
C8 -65.3 42.3 72.8
C9 0.8 -108.4 99.8
C10 -33.8 -32.9 -129.8
C11 185.2 -73.9 -65.4
C12 -202.3 117.0 105.9
C13 136.3 312.6 -48.1
C14 -255.9 -71.8 250.1
C15 128.0 109.1 0.6
H16 -6.6 -5.1 21.7
H17 -63.0 6.9 -38.7
H18 -19.5 17.1 9.1
H19 2.9 68.9 25.6
H20 61.6 -9.9 -65.0
H21 -75.1 -50.0 40.4
H22 -8.6 65.0 -52.7
H23 3.5 -15.8 14.0
H24 45.6 -70.4 -8.8
H25 18.3 -15.4 -18.9
H26 25.9 -5.1 3.6
H27 -49.7 -26.9 60.8
H28 36.4 -54.1 74.5
H29 -141.7 -133.5 -88.5
H30 54.0 -65.2 -40.6
H31 -2.9 62.0 -87.4
H32 165.9 44.7 -105.1
H33 -50.7 -2.6 39.3

# [SiH3][C@H]1C[C@H]1CCl

Energy above the relaxed shape: 12.7 kJ/mol

Positions:
Si1 1.690 -0.869 0.245
C2 0.607 0.651 0.402
C3 -0.005 1.281 -0.796
C4 -0.890 0.660 0.252
C5 -1.622 -0.596 -0.100
Cl6 -1.801 -1.673 1.296
H7 3.044 -0.507 -0.128
H8 1.784 -1.627 1.500
H9 1.142 -1.731 -0.802
H10 0.971 1.356 1.169
H11 0.051 2.364 -0.842
H12 0.120 0.807 -1.758
H13 -1.410 1.267 0.929
H14 -1.078 -1.151 -0.925
H15 -2.643 -0.363 -0.462

Forces:
Si1 -54.0 12.5 31.3
C2 99.7 -34.5 104.8
C3 -18.9 98.5 -15.7
C4 56.7 -104.3 -88.1
C5 2.7 -11.9 -155.6
Cl6 3.7 -19.0 15.9
H7 41.2 25.1 -18.3
H8 -6.7 -2.6 10.2
H9 -7.5 -19.1 -20.8
H10 -20.5 -31.9 -46.2
H11 -16.6 -16.2 -5.7
H12 -16.6 -20.0 0.1
H13 -54.1 92.6 61.2
H14 -65.4 48.9 105.1
H15 56.4 -18.1 21.9